# Isomers of C15H20F3N (calculated, isolated molecules, 298.15 K, machine-learned potential, ±0.013 eV)

{"isomer": "FC(F)(F)[C@H]1CCCC[C@H]1CCCc1ccccn1", "relative_enthalpy_ev": 0.079}
{"isomer": "FC(F)(F)[C@H]1CCCC[C@@H]1CCCc1ccccn1", "relative_enthalpy_ev": 0.000}